Computed enthalpies of homolysis (isolated molecules, 298.15 K, ±0.5 kcal/mol)

FC(F)(F)C1CC1

bond: radicals formed; enthalpy of homolysis (kcal/mol)
C-H: FC(F)(F)C1[CH]C1 + [H]; 109.9
C-C: F[C](F)F + [CH]1CC1; 110.1
C-H: FC(F)(F)[C]1CC1 + [H]; 110.4
C-F: [F] + F[C](F)C1CC1; 126.7

Cc1ccc(CO)nn1

C-H: Cc1ccc([CH]O)nn1 + [H]; 80.1
C-O: [CH2]c1ccc(C)nn1 + [OH]; 85.0
C-H: [CH2]c1ccc(CO)nn1 + [H]; 92.0
C-C: Cc1cc[c]nn1 + [CH2]O; 99.0
C-C: [CH3] + OCc1cc[c]nn1; 102.4
O-H: Cc1ccc(C[O])nn1 + [H]; 106.5
C-H: Cc1c[c]c(CO)nn1 + [H]; 111.2
C-H: Cc1[c]cc(CO)nn1 + [H]; 111.3